## Calculated isomers (gas phase, 298.15 K)

### C9H13ClS3 (±0.2 kcal/mol)

| isomer | ΔH relative to the lowest isomer listed (kcal/mol) |
| --- | --- |
| C=C[C@@]12CCS[C@@]1(Cl)C[C@H](S)CS2 | 7.8 |
| C=C[C@@]12CCS[C@@]1(Cl)C[C@@H](S)CS2 | 3.3 |
| C=C[C@@]12CCS[C@]1(Cl)C[C@H](S)CS2 | 3.2 |
| C=C[C@@]12CCS[C@]1(Cl)C[C@@H](S)CS2 | 0.0 |

### C5H6F2O (±0.18 kcal/mol)

| isomer | ΔH relative to the lowest isomer listed (kcal/mol) |
| --- | --- |
| O=CC/C=C\C(F)F | 2.1 |
| O=CC/C=C/C(F)F | 0.0 |

### C13H21NO2Si (±0.7 kcal/mol)

| isomer | ΔH relative to the lowest isomer listed (kcal/mol) |
| --- | --- |
| C[Si](C)(C)c1cc(CO[C@@H]2CCOC2)ccn1 | 40.4 |
| COc1ccc(CN(C=O)C[Si](C)(C)C)cc1 | 24.2 |
| C[Si](C)(C)[C@@H](O)CC(=O)Cc1ccc(N)cc1 | 16.4 |
| COC(=O)c1cccnc1C(C)(C)[Si](C)(C)C | 16.2 |
| CC(=O)O[C@@H](C[Si](C)(C)C)c1ccc(N)cc1 | 0.0 |